**Isomers, computed (gas phase, 298.15 K, ±0.3 kcal/mol)**

C8H12N6O4:

isomer	relative enthalpy (kcal/mol)
C[C@]1(O)CCN[C@H]1N(/C=N\O)C(=O)c1nnon1	0.0
C[C@]1(O)CCN[C@@H]1N(/C=N\O)C(=O)c1nnon1	0.2
C[C@]1(O)CCN[C@@H]1N(/C=N/O)C(=O)c1nnon1	1.1
C[C@]1(O)CCN[C@H]1N(/C=N/O)C(=O)c1nnon1	1.6

C8H11N9O2S:

isomer	relative enthalpy (kcal/mol)
O=C(Nc1nnon1)N[C@H]1CC[C@@H](Sc2nn[nH]n2)C1	0.0
O=C(Nc1nnon1)N[C@H]1CC[C@H](Sc2nn[nH]n2)C1	1.2

C7H6N2O2:

isomer	relative enthalpy (kcal/mol)
C#C/C=N\OC(=O)CCC#N	0.0
C#C/C=N/OC(=O)CCC#N	0.0